# Effects of one substituent (calculated, gas phase, 298.15 K, from a machine-learned potential, ±2 kJ/mol)

## Bond dissociation enthalpy

substituent	molecule	product	bond dissociation enthalpy (kJ/mol)
4-fluorophenyl	C#CCNC(=O)Nc1ccc(F)cc1	C#CC[N]C(=O)Nc1ccc(F)cc1 + [H]	420
allyl	C#CCNC(=O)NCC=C	C#CC[N]C(=O)NCC=C + [H]	427
2-furyl	C#CCNC(=O)Nc1ccco1	C#CC[N]C(=O)Nc1ccco1 + [H]	430
carboxymethyl	C#CCNC(=O)NCC(=O)O	C#CC[N]C(=O)NCC(=O)O + [H]	430
H	C#CCNC(N)=O	C#CC[N]C(N)=O + [H]	433
fluoromethyl	C#CCNC(=O)NCF	C#CC[N]C(=O)NCF + [H]	440
methylsulfonyl	C#CCNC(=O)NS(C)(=O)=O	C#CC[N]C(=O)NS(C)(=O)=O + [H]	452

## Deprotonation enthalpy

substituent	molecule	product	deprotonation enthalpy (kJ/mol)
carboxy	NC(=O)CC(=O)O	NC(=O)[CH-]C(=O)O	1420
acetyl	CC(=O)CC(N)=O	CC(=O)[CH-]C(N)=O	1426
carboxymethyl	NC(=O)CCC(=O)O	NC(=O)[CH-]CC(=O)O	1474
methylsulfinyl	CS(=O)CC(N)=O	CS(=O)[CH-]C(N)=O	1474
4-methylphenyl	Cc1ccc(CC(N)=O)cc1	Cc1ccc([CH-]C(N)=O)cc1	1500
silyl	NC(=O)C[SiH3]	NC(=O)[CH-][SiH3]	1504
mercapto	NC(=O)CS	NC(=O)[CH-]S	1516
isopropenyl	C=C(C)CC(N)=O	C=C(C)[CH-]C(N)=O	1516
methylthio	CSCC(N)=O	CS[CH-]C(N)=O	1518
methoxymethyl	COCCC(N)=O	COC[CH-]C(N)=O	1543
dimethylamino	CN(C)CC(N)=O	CN(C)[CH-]C(N)=O	1572
amino	NCC(N)=O	N[CH-]C(N)=O	1577

## Oxime formation with NO

substituent	molecule	product	reaction enthalpy (kJ/mol)
acetamido	COC(=O)C(O)C(=O)CNC(C)=O	COC(=O)C(O)C(CNC(C)=O)=NO + O	-58
H	COC(=O)C(O)C(C)=O	COC(=O)C(O)C(C)=NO + O	-48
acetoxy	COC(=O)C(O)C(=O)COC(C)=O	COC(=O)C(O)C(COC(C)=O)=NO + O	-45
chloromethyl	COC(=O)C(O)C(=O)CCCl	COC(=O)C(O)C(CCCl)=NO + O	-42
4-chlorophenyl	COC(=O)C(O)C(=O)Cc1ccc(Cl)cc1	COC(=O)C(O)C(Cc1ccc(Cl)cc1)=NO + O	-35
4-aminophenyl	COC(=O)C(O)C(=O)Cc1ccc(N)cc1	COC(=O)C(O)C(Cc1ccc(N)cc1)=NO + O	-34